Reaction energies (calculated, isolated molecules, 298.15 K, machine-learned potential, ±0.8 kcal/mol)

| reaction | type | reaction enthalpy (kcal/mol) | Gibbs energy of reaction (kcal/mol) | log10 K |
| --- | --- | --- | --- | --- |
| N#Cc1ccc(-c2cccc(Br)c2)cc1 + Cl = N#Cc1ccc(-c2cccc(Cl)c2)cc1 + Br | exchange of bromine for chlorine | 1.1 | 1.0 | -0.7 |
| N#Cc1ccc(-c2cccc(Br)c2)cc1 + O[N+](=O)[O-] = N#Cc1ccc(-c2cccc(Br)c2[N+](=O)[O-])cc1 + O | nitration of the aromatic ring with nitric acid | -21.5 | -20.0 | 14.7 |
| O=C(COC(F)(F)F)OC(=O)CB(O)O + O = O=C(O)CB(O)O + O=C(O)COC(F)(F)F | hydrolysis of the C(=O)-O bond | -11.8 | -13.7 | 10.0 |
| O=C(COC(F)(F)F)OC(=O)CB(O)O + ClCl = O=C(CB(O)O)OC(=O)C(Cl)OC(F)(F)F + Cl | chlorination of a saturated carbon | -24.5 | -23.8 | 17.4 |
| CC1CCCC(Cc2ccccc2)C1 + ClCl = CC1CCCC(Cc2ccc(Cl)cc2)C1 + Cl | chlorination of the aromatic ring | -28.0 | -27.1 | 19.9 |
| CC1CCCC(Cc2ccccc2)C1 + ClCl = CC1CCCC(Cc2cccc(Cl)c2)C1 + Cl | chlorination of the aromatic ring | -29.8 | -29.0 | 21.3 |
| C#CN1CC(NC(C)=O)CC1=O + [H][H] = C=CN1CC(NC(C)=O)CC1=O | hydrogenation of the C#C bond to C=C | -51.9 | -42.6 | 31.2 |
| C#CN1CC(NC(C)=O)CC1=O + ClCl = C#CN1CC(Cl)(NC(C)=O)CC1=O + Cl | chlorination of a saturated carbon | -28.9 | -27.8 | 20.4 |
| CN(C)COC(=O)C(N)N(C)C + C = CC(=O)OCN(C)C + CN(C)CN | exchange of groups with methane | 3.6 | -0.1 | 0.0 |
| CN(C)COC(=O)C(N)N(C)C + ClCl = CN(C)C(Cl)OC(=O)C(N)N(C)C + Cl | chlorination of a saturated carbon | -30.4 | -29.8 | 21.9 |
| CCNC(=O)C(N)[N+](=O)[O-] + ClCl = CCNC(=O)C(N)(Cl)[N+](=O)[O-] + Cl | chlorination of a saturated carbon | -26.0 | -25.1 | 18.4 |
| CCNC(=O)C(N)[N+](=O)[O-] + C = CC + CNC(=O)C(N)[N+](=O)[O-] | exchange of groups with methane | 5.8 | 4.6 | -3.4 |